# Computed enthalpies of isomers of C12H14F2O (isolated molecules, 298.15 K, ±0.2 kcal/mol)

isomer,relative enthalpy (kcal/mol)
FC(F)[C@H]1CC[C@@H](Oc2ccccc2)C1,0.0
FC(F)[C@H]1CC[C@H](Oc2ccccc2)C1,0.4